Bond dissociation enthalpy by substituent, calculated (gas phase, 298.15 K, machine-learned potential, ±1.9 kJ/mol)

{"substituent": "4-methylphenyl", "molecule": "Cc1ccc(C(CO)Cc2cccs2)cc1", "product": "Cc1ccc([CH]Cc2cccs2)cc1 + [CH2]O", "bond_dissociation_enthalpy_kj_per_mol": 317}
{"substituent": "dimethylphosphino", "molecule": "CP(C)C(CO)Cc1cccs1", "product": "CP(C)[CH]Cc1cccs1 + [CH2]O", "bond_dissociation_enthalpy_kj_per_mol": 338}
{"substituent": "acetyl", "molecule": "CC(=O)C(CO)Cc1cccs1", "product": "CC(=O)[CH]Cc1cccs1 + [CH2]O", "bond_dissociation_enthalpy_kj_per_mol": 338}
{"substituent": "isopropyl", "molecule": "CC(C)C(CO)Cc1cccs1", "product": "CC(C)[CH]Cc1cccs1 + [CH2]O", "bond_dissociation_enthalpy_kj_per_mol": 354}
{"substituent": "cyclobutyl", "molecule": "OCC(Cc1cccs1)C1CCC1", "product": "[CH2]O + [CH](Cc1cccs1)C1CCC1", "bond_dissociation_enthalpy_kj_per_mol": 359}
{"substituent": "H", "molecule": "OCCCc1cccs1", "product": "[CH2]O + [CH2]Cc1cccs1", "bond_dissociation_enthalpy_kj_per_mol": 366}

{"substituent": "methylthio", "molecule": "CSCCCCCCl", "product": "[CH2]CCSC + [CH2]CCl", "bond_dissociation_enthalpy_kj_per_mol": 371}
{"substituent": "amino", "molecule": "NCCCCCCl", "product": "[CH2]CCN + [CH2]CCl", "bond_dissociation_enthalpy_kj_per_mol": 372}
{"substituent": "mercapto", "molecule": "SCCCCCCl", "product": "[CH2]CCS + [CH2]CCl", "bond_dissociation_enthalpy_kj_per_mol": 372}
{"substituent": "phenyl", "molecule": "ClCCCCCc1ccccc1", "product": "[CH2]CCl + [CH2]CCc1ccccc1", "bond_dissociation_enthalpy_kj_per_mol": 373}
{"substituent": "tert-butyl", "molecule": "CC(C)(C)CCCCCCl", "product": "[CH2]CCC(C)(C)C + [CH2]CCl", "bond_dissociation_enthalpy_kj_per_mol": 373}
{"substituent": "methylsulfonyl", "molecule": "CS(=O)(=O)CCCCCCl", "product": "[CH2]CCS(C)(=O)=O + [CH2]CCl", "bond_dissociation_enthalpy_kj_per_mol": 373}
{"substituent": "formyl", "molecule": "O=CCCCCCCl", "product": "[CH2]CCC=O + [CH2]CCl", "bond_dissociation_enthalpy_kj_per_mol": 374}
{"substituent": "acetyl", "molecule": "CC(=O)CCCCCCl", "product": "[CH2]CCC(C)=O + [CH2]CCl", "bond_dissociation_enthalpy_kj_per_mol": 374}

{"substituent": "2-furyl", "molecule": "ClC(Cl)c1ccco1", "product": "[Cl] + Cl[CH]c1ccco1", "bond_dissociation_enthalpy_kj_per_mol": 268}
{"substituent": "4-(trifluoromethyl)phenyl", "molecule": "FC(F)(F)c1ccc(C(Cl)Cl)cc1", "product": "FC(F)(F)c1ccc([CH]Cl)cc1 + [Cl]", "bond_dissociation_enthalpy_kj_per_mol": 279}
{"substituent": "dimethylphosphino", "molecule": "CP(C)C(Cl)Cl", "product": "CP(C)[CH]Cl + [Cl]", "bond_dissociation_enthalpy_kj_per_mol": 315}
{"substituent": "trimethylsilyl", "molecule": "C[Si](C)(C)C(Cl)Cl", "product": "C[Si](C)(C)[CH]Cl + [Cl]", "bond_dissociation_enthalpy_kj_per_mol": 319}
{"substituent": "cyanomethyl", "molecule": "N#CCC(Cl)Cl", "product": "N#CC[CH]Cl + [Cl]", "bond_dissociation_enthalpy_kj_per_mol": 329}
{"substituent": "hydroxy", "molecule": "OC(Cl)Cl", "product": "O[CH]Cl + [Cl]", "bond_dissociation_enthalpy_kj_per_mol": 331}
{"substituent": "fluoro", "molecule": "FC(Cl)Cl", "product": "F[CH]Cl + [Cl]", "bond_dissociation_enthalpy_kj_per_mol": 337}
{"substituent": "aminomethyl", "molecule": "NCC(Cl)Cl", "product": "NC[CH]Cl + [Cl]", "bond_dissociation_enthalpy_kj_per_mol": 339}